Distorted molecules: calculated positions (Å) and forces (eV/Å, ±0.009); atoms in the order of the SMILES, hydrogens last

# C=C[C@@H](O)O/C=C/SC

Energy above the relaxed shape: 7.308 eV

19
positions, forces
C 3.792 0.597 -0.386 -5.532 0.008 0.714
C 2.792 -0.347 -0.076 4.444 6.699 -1.682
C 1.383 -0.130 0.063 1.401 5.176 5.482
O 0.934 1.181 -0.274 1.872 0.409 -3.205
O 0.825 -1.042 -0.604 -6.062 -5.311 -2.818
C -0.557 -1.305 -0.357 -0.152 9.603 5.625
C -1.547 -0.440 0.392 8.228 0.750 -0.152
S -3.002 -0.904 1.150 -0.749 0.212 -1.666
C -3.922 0.517 0.200 -11.438 -18.703 -11.306
H 3.392 1.613 -0.547 0.788 -0.319 0.275
H 4.806 0.418 -0.518 1.453 -0.643 -0.156
H 3.199 -1.227 -0.114 1.272 -5.532 0.450
H 1.222 -0.129 1.233 -0.437 -0.337 -1.858
H 1.355 1.367 -1.227 -1.466 -0.498 3.000
H -0.941 -2.088 -0.699 -2.207 -6.792 -3.281
H -0.876 0.639 0.938 -2.434 -3.143 -1.876
H -4.994 0.139 0.508 1.791 1.818 -0.346
H -3.953 0.213 -1.055 0.848 1.642 3.917
H -3.530 1.099 0.642 8.379 14.960 8.883

# CC(=O)/C=C/[C@@H](O)C1CCC1

Energy above the relaxed shape: 0.354 eV

25
positions, forces
C -0.528 -2.406 2.913 -0.547 0.476 -0.545
C -1.413 -2.410 1.657 0.117 -1.597 1.540
O -2.139 -3.373 1.433 0.279 0.579 -0.104
C -1.381 -1.283 0.768 -1.775 0.338 -2.524
C -0.673 -0.173 0.894 1.179 -0.304 1.504
C -0.643 0.966 -0.028 -1.064 -0.290 -1.403
O -0.940 2.168 0.645 -0.561 0.284 0.345
C 0.689 1.115 -0.675 1.980 0.854 0.582
C 0.839 2.198 -1.805 0.497 -2.565 0.047
C 1.790 1.160 -2.511 0.651 0.442 -1.048
C 1.243 0.026 -1.654 -2.518 1.195 -0.071
H -0.806 -1.546 3.545 0.366 -0.279 -0.263
H -0.711 -3.319 3.465 0.051 -0.122 -0.025
H 0.516 -2.341 2.594 -0.077 0.098 0.304
H -2.081 -1.378 -0.119 0.836 0.034 1.077
H 0.011 -0.100 1.755 -0.276 0.157 -0.321
H -1.376 0.773 -0.859 0.288 0.200 0.592
H -1.828 2.081 1.032 0.539 0.085 -0.225
H 1.450 1.323 0.130 -0.609 -0.193 -0.649
H -0.102 2.255 -2.310 -0.490 0.338 -0.470
H 1.246 3.145 -1.565 0.201 0.859 0.280
H 1.764 1.051 -3.623 -0.254 0.087 0.881
H 2.844 1.337 -2.270 -0.200 0.184 0.131
H 0.356 -0.434 -2.127 0.446 -0.032 0.003
H 1.854 -0.728 -1.250 0.938 -0.825 0.361

# NC(=O)COC(=O)OCc1ccc(N)cc1

Energy above the relaxed shape: 11.195 eV

28
positions, forces
N -1.534 -2.539 -3.944 -19.371 -3.608 13.128
C -0.505 -2.242 -4.143 31.138 5.328 -7.358
O 0.284 -2.346 -5.271 -4.261 0.676 3.696
C 0.618 -1.938 -2.942 -2.629 1.217 -3.395
O -0.087 -1.920 -1.811 -7.276 -1.642 -2.303
C 0.274 -1.676 -0.696 13.766 1.677 3.717
O 1.666 -1.533 -0.575 -6.278 -0.208 0.210
O -0.516 -1.644 0.267 -2.783 0.277 2.549
C 0.035 -1.261 1.550 1.424 -2.132 3.813
C 0.130 0.228 1.838 0.906 -1.547 -2.708
C -1.087 0.880 2.012 -1.172 -1.363 2.510
C -1.092 2.242 2.195 -7.975 -1.791 3.077
C -0.011 2.926 2.152 0.839 9.391 1.677
N -0.047 4.380 2.453 2.588 -2.503 -3.507
C 1.147 2.510 1.862 10.672 -8.518 -6.447
C 1.334 0.869 1.528 -5.234 5.013 2.909
H -2.153 -2.667 -4.581 -5.088 -1.395 -5.003
H -1.889 -2.349 -2.866 0.825 -0.836 -3.429
H 1.380 -2.608 -2.896 1.731 -2.463 -0.319
H 1.086 -1.000 -3.041 0.308 1.295 -0.780
H 1.040 -1.737 1.740 -0.715 0.683 -1.246
H -0.479 -1.875 2.442 -0.146 1.543 -2.389
H -1.873 0.138 2.426 0.642 1.856 -1.217
H -1.964 2.869 2.763 1.487 -2.039 -1.920
H -0.666 4.726 3.066 -2.554 1.136 2.543
H 0.848 4.862 2.408 -0.570 -0.489 0.227
H 2.094 2.822 1.174 -2.369 0.903 2.643
H 2.099 0.294 1.147 2.094 -0.459 -0.678